**Bond dissociation enthalpies (calculated, isolated molecules, 298.15 K, from a machine-learned potential, ±2 kJ/mol)**

OCCc1ccsc1F

| bond | radicals formed | bond dissociation enthalpy (kJ/mol) |
| --- | --- | --- |
| C-O | [OH] (hydroxyl radical) + [CH2]Cc1ccsc1F | 399 |
| C-C | [CH2]O + [CH2]c1ccsc1F | 317 |
| C-C | [CH2]CO + Fc1[c]ccs1 | 456 |
| C-F | OCCc1[c]scc1 + [F] (fluorine atom) | 520 |
| O-H | [O]CCc1ccsc1F + [H] (hydrogen atom) | 441 |
| C-H | O[CH]Cc1ccsc1F + [H] (hydrogen atom) | 398 |
| C-H | OC[CH]c1ccsc1F + [H] (hydrogen atom) | 375 |
| C-H | OCCc1[c]csc1F + [H] (hydrogen atom) | 482 |
| C-H | OCCc1c[c]sc1F + [H] (hydrogen atom) | 493 |

OCCc1cncc(C(F)F)n1

| bond | radicals formed | bond dissociation enthalpy (kJ/mol) |
| --- | --- | --- |
| C-O | [OH] (hydroxyl radical) + [CH2]Cc1cncc(C(F)F)n1 | 402 |
| C-C | [CH2]O + [CH2]c1cncc(C(F)F)n1 | 322 |
| C-C | [CH2]CO + FC(F)c1cnc[c]n1 | 429 |
| C-C | OCCc1cnc[c]n1 + F[CH]F | 420 |
| C-F | OCCc1cncc([CH]F)n1 + [F] (fluorine atom) | 446 |
| O-H | [O]CCc1cncc(C(F)F)n1 + [H] (hydrogen atom) | 445 |
| C-H | O[CH]Cc1cncc(C(F)F)n1 + [H] (hydrogen atom) | 394 |
| C-H | OC[CH]c1cncc(C(F)F)n1 + [H] (hydrogen atom) | 374 |
| C-H | OCCc1[c]ncc(C(F)F)n1 + [H] (hydrogen atom) | 450 |
| C-H | OCCc1cn[c]c(C(F)F)n1 + [H] (hydrogen atom) | 457 |
| C-H | OCCc1cncc([C](F)F)n1 + [H] (hydrogen atom) | 392 |